# Effects of one substituent (calculated, isolated molecules)

## Length of the C-O bond

substituent: molecule, length of the C-O bond (Å)
chloro: O=C(O)N(Cl)Cc1ccccc1, 1.341
difluoromethyl: O=C(O)N(Cc1ccccc1)C(F)F, 1.352
4-fluorophenyl: O=C(O)N(Cc1ccccc1)c1ccc(F)cc1, 1.352
H: O=C(O)NCc1ccccc1, 1.355
2-oxopropyl: CC(=O)CN(Cc1ccccc1)C(=O)O, 1.357
trimethylsilyl: C[Si](C)(C)N(Cc1ccccc1)C(=O)O, 1.361

## Length of the C:O bond

substituent: molecule, length of the C:O bond (Å)
amino: Nc1cc(O)on1, 1.330
cyclopropyl: Oc1cc(C2CC2)no1, 1.332
acetamido: CC(=O)Nc1cc(O)on1, 1.333
benzyl: Oc1cc(Cc2ccccc2)no1, 1.333
ethynyl: C#Cc1cc(O)on1, 1.335
hydroxymethyl: OCc1cc(O)on1, 1.335
formyl: O=Cc1cc(O)on1, 1.341
carboxy: O=C(O)c1cc(O)on1, 1.342

## Length of the C=O bond

substituent: molecule, length of the C=O bond (Å)
nitro: COP(=O)(CC(=O)NC[N+](=O)[O-])OC, 1.213
acetoxy: COP(=O)(CC(=O)NCOC(C)=O)OC, 1.214
mercapto: COP(=O)(CC(=O)NCS)OC, 1.217
carboxy: COP(=O)(CC(=O)NCC(=O)O)OC, 1.217
methylsulfonyl: COP(=O)(CC(=O)NCS(C)(=O)=O)OC, 1.218
phenyl: COP(=O)(CC(=O)NCc1ccccc1)OC, 1.219
H: CNC(=O)CP(=O)(OC)OC, 1.220
acetamido: COP(=O)(CC(=O)NCNC(C)=O)OC, 1.220